Electron affinities of radicals, calculated (gas phase, 298.15 K, ±0.5 kcal/mol)

radical: anion; electron affinity (kcal/mol)
- CC(C)[C](N)C(=O)NCO: CC(C)[C-](N)C(=O)NCO; 27.6
- CC(C)C(N)C(=O)[N]CO: CC(C)C(N)C(=O)[N-]CO; 75.6
- CC(C)C(N)C(=O)NC[O]: CC(C)C(N)C(=O)NC[O-]; 57.8
- COC(=O)c1ccc([N]C(C)=O)s1: COC(=O)c1ccc([N-]C(C)=O)s1; 67.9
- [CH2]C(=O)Nc1ccc(C(=O)OC)s1: [CH2-]C(=O)Nc1ccc(C(=O)OC)s1; 54.4
- COc1ncnc([O])n1: COc1ncnc([O-])n1; 94.1
- C1C[N]CCNC1: C1C[N-]CCNC1; 20.8
- COc1ccc2c(c1)[N]C=C2c1ccccc1: COc1ccc2c(-c3ccccc3)c[n-]c2c1; 56.5